## Reaction enthalpies from bond strengths, computed (isolated molecules, 298.15 K, bond dissociation enthalpies in kcal/mol, machine-learned potential, ±0.7 kcal/mol)

CC(=O)Oc1cc(C(C)C)ccc1C(C)(C)C + ClCl (chlorine) → CC(C)c1ccc(C(C)(C)C)c(Cl)c1 + CC(=O)OCl
Broken: C-O in CC(=O)Oc1cc(C(C)C)ccc1C(C)(C)C 97.5, Cl-Cl in ClCl (chlorine) 57.8
Formed: C-Cl in CC(C)c1ccc(C(C)(C)C)c(Cl)c1 92.4, O-Cl in CC(=O)OCl 47.0
ΔH = 155.3 - 139.4 = 15.9 kcal/mol

CC(=O)Oc1cc(C=O)ccc1C(C)C + ClCl (chlorine) → CC(=O)Oc1cc(Cl)ccc1C(C)C + O=CCl
Broken: C-C in CC(=O)Oc1cc(C=O)ccc1C(C)C 99.7, Cl-Cl in ClCl (chlorine) 57.8
Formed: C-Cl in CC(=O)Oc1cc(Cl)ccc1C(C)C 97.1, C-Cl in O=CCl 82.9
ΔH = 157.5 - 180.0 = -22.5 kcal/mol